## Calculated enthalpies of homolysis (isolated molecules, 298.15 K, some bonds left out, ±1.9 kJ/mol)

### CN(C)CC(=O)S(C)=O

bond	radicals formed	enthalpy of homolysis (kJ/mol)
C-H	[CH2]S(=O)C(=O)CN(C)C + [H] (hydrogen atom)	419.4
C-H	[CH2]N(C)CC(=O)S(C)=O + [H] (hydrogen atom)	387.4
C-N	[CH3] (methyl radical) + C[N]CC(=O)S(C)=O	330.0
C-N	C[N]C + [CH2]C(=O)S(C)=O	298.7
C-H	CN(C)[CH]C(=O)S(C)=O + [H] (hydrogen atom)	298.6
C-S	CN(C)CC(=O)[S]=O + [CH3] (methyl radical)	221.2
C-S	CN(C)C[C]=O + C[S]=O	178.9

### CN(C)CC(N)=O

bond	radicals formed	enthalpy of homolysis (kJ/mol)
N-H	CN(C)CC([NH])=O + [H] (hydrogen atom)	483.4
C-N	CN(C)C[C]=O + [NH2] (amino radical)	417.1
C-H	[CH2]N(C)CC(N)=O + [H] (hydrogen atom)	392.0
C-H	CN(C)[CH]C(N)=O + [H] (hydrogen atom)	372.6
C-C	[CH2]N(C)C + N[C]=O	338.1
C-N	C[N]C + [CH2]C(N)=O	326.5
C-N	[CH3] (methyl radical) + C[N]CC(N)=O	326.3

### COC(=O)C(C)=O

bond	radicals formed	enthalpy of homolysis (kJ/mol)
C-H	[CH2]OC(=O)C(C)=O + [H] (hydrogen atom)	415.9
C-O	C[O] (methoxy radical) + CC(=O)[C]=O	405.4
C-H	[CH2]C(=O)C(=O)OC + [H] (hydrogen atom)	397.7
C-C	COC(=O)[C]=O + [CH3] (methyl radical)	359.7
C-C	CO[C]=O + C[C]=O (acetyl radical)	334.0

### COC(=O)CB(O)O

bond	radicals formed	enthalpy of homolysis (kJ/mol)
B-O	COC(=O)C[B]O + [OH] (hydroxyl radical)	652.4
O-H	COC(=O)CB([O])O + [H] (hydrogen atom)	508.4
C-B	[CH2]C(=O)OC + O[B]O	439.9
C-O	C[O] (methoxy radical) + O=[C]CB(O)O	426.6
C-H	[CH2]OC(=O)CB(O)O + [H] (hydrogen atom)	417.5
C-H	COC(=O)[CH]B(O)O + [H] (hydrogen atom)	403.3
C-C	CO[C]=O + [CH2]B(O)O	395.6
C-O	[CH3] (methyl radical) + [O]C(=O)CB(O)O	373.0

### COC(=O)CBr

bond	radicals formed	enthalpy of homolysis (kJ/mol)
C-H	[CH2]OC(=O)CBr + [H] (hydrogen atom)	417.3
C-O	C[O] (methoxy radical) + O=[C]CBr	410.0
C-H	COC(=O)[CH]Br + [H] (hydrogen atom)	389.2
C-C	CO[C]=O + [CH2]Br	373.4
C-O	[CH3] (methyl radical) + [O]C(=O)CBr	369.2
C-Br	[CH2]C(=O)OC + [Br] (bromine atom)	262.8

### COC(=O)CC(C)(C)C

bond	radicals formed	enthalpy of homolysis (kJ/mol)
C-H	[CH2]C(C)(C)CC(=O)OC + [H] (hydrogen atom)	429.0
C-O	C[O] (methoxy radical) + CC(C)(C)C[C]=O	416.3
C-H	[CH2]OC(=O)CC(C)(C)C + [H] (hydrogen atom)	415.1
C-H	COC(=O)[CH]C(C)(C)C + [H] (hydrogen atom)	396.3
C-C	CO[C]=O + [CH2]C(C)(C)C	392.4
C-O	[CH3] (methyl radical) + CC(C)(C)CC([O])=O	363.1
C-C	COC(=O)C[C](C)C + [CH3] (methyl radical)	363.0
C-C	[CH2]C(=O)OC + C[C](C)C (tert-butyl radical)	346.7